# Reaction thermochemistry (computed, isolated molecules, 298.15 K, ±3 kJ/mol)

reaction	type	ΔH (kJ/mol)	ΔG (kJ/mol)	log10 K
NC(S)C(=O)OCBr + N (ammonia) ⇌ NCOC(=O)C(N)S + Br (hydrogen bromide)	exchange of bromine for amino	-20.8	-18.8	3.3
NC(S)C(=O)OCBr + ClCl (chlorine) ⇌ NC(S)(Cl)C(=O)OCBr + Cl (hydrogen chloride)	chlorination of a saturated carbon	-116.7	-112.2	19.7
NC(S)C(=O)OCC(=O)O ⇌ COC(=O)C(N)S + O=C=O (carbon dioxide)	loss of carbon dioxide	-36.0	-82.1	14.4
NC(S)C(=O)OCC(=O)O + CO (methanol) ⇌ COC(=O)COC(=O)C(N)S + O (water)	esterification with methanol	-22.0	-16.3	2.9
NC(S)C(=O)OCC1CC1 + [H][H] (hydrogen) ⇌ CCCCOC(=O)C(N)S	opening of the three-membered ring with hydrogen	-152.9	-120.8	21.2
NC(S)C(=O)OCC1CC1 + C (methane) ⇌ CC(=O)OCC1CC1 + NCS	exchange of groups with methane	9.4	-3.7	0.7
NC(S)C(=O)OCF + O (water) ⇌ NC(S)C(=O)O + OCF	hydrolysis of the C(=O)-O bond	-1.3	-6.2	1.1
NC(S)C(=O)OCF + ClCl (chlorine) ⇌ NC(S)C(=O)OC(F)Cl + Cl (hydrogen chloride)	chlorination of a saturated carbon	-117.5	-114.6	20.1